**Geometry and vibrations, computed (isolated molecules, Å, at the energy minimum)**

**CC/C=N/C(=O)CCO, C6H11NO2**

Harmonic vibrations (cm^-1): 39, 48, 89, 151, 157, 170, 242, 258, 280, 357, 480, 524, 570, 587, 712, 742, 847, 882, 918, 954, 983, 1026, 1075, 1103, 1125, 1132, 1164, 1224, 1263, 1292, 1386, 1389, 1401, 1412, 1428, 1433, 1450, 1468, 1501, 1510, 1512, 1708, 1748, 3026, 3034, 3047, 3052, 3056, 3058, 3093, 3112, 3135, 3138, 3805
Zero-point energy: 106.2 kcal/mol
Entropy at 298.15 K (vibrations below 60 cm^-1 counted as 60): 420.6 J/(mol K)
Rotational constants (GHz): 4.705, 0.667, 0.632

20
CC/C=N/C(=O)CCO C6H11NO2
H -0.98 -1.44 -1.33
H 0.40 1.34 3.22
H -0.71 0.02 -2.26
H 1.86 -2.44 -1.65
H 0.76 -0.64 1.75
H 1.31 -1.01 -3.30
H -2.02 1.99 1.44
N 0.02 0.53 0.23
H -0.11 -2.01 -3.58
H -1.58 2.83 2.93
O 1.88 -0.51 -0.65
H -1.06 0.40 3.15
H -0.54 2.94 1.51
C -0.21 -0.83 -1.79
C 0.57 -1.64 -2.82
C -0.42 1.05 2.55
C -1.19 2.28 2.08
C 0.68 -0.30 -0.70
O 1.18 -2.78 -2.24
C 0.17 0.24 1.46

**CC/C=N\C(=O)CN(C)C, C7H14N2O**

Harmonic vibrations (cm^-1): 39, 56, 81, 95, 142, 179, 207, 242, 255, 275, 349, 369, 406, 427, 476, 513, 684, 718, 797, 827, 890, 910, 936, 1005, 1034, 1066, 1072, 1111, 1124, 1151, 1177, 1202, 1246, 1288, 1307, 1309, 1340, 1385, 1409, 1431, 1446, 1470, 1484, 1490, 1493, 1505, 1506, 1509, 1518, 1522, 1738, 1759, 2952, 2956, 2987, 3041, 3044, 3078, 3080, 3089, 3105, 3111, 3126, 3128, 3131, 3134
Zero-point energy: 131.4 kcal/mol
Entropy at 298.15 K (vibrations below 60 cm^-1 counted as 60): 447.3 J/(mol K)
Rotational constants (GHz): 1.501, 1.112, 0.825

24
CC/C=N\C(=O)CN(C)C C7H14N2O
H -1.95 0.52 -0.36
H 1.24 2.10 0.42
H -1.72 1.73 -1.63
H 1.18 -3.18 0.39
H -0.42 2.72 0.21
N 0.06 0.91 -0.81
C 0.87 1.34 -1.93
C -1.33 0.79 -1.22
H -1.43 0.01 -1.98
C 0.34 -2.57 0.06
O -1.29 1.29 2.14
H 1.92 1.39 -1.63
H 0.57 2.33 -2.30
C 0.73 -1.00 1.96
H 0.78 0.63 -2.75
C 0.19 1.82 0.32
H -0.39 -3.22 -0.41
H -1.11 -1.19 0.90
H 1.55 -1.56 2.41
H 0.70 -1.85 -0.67
C -0.23 1.10 1.59
H -0.70 -2.54 1.95
N 0.76 0.26 2.10
C -0.29 -1.82 1.24

**CC/C=N/C(=O)CO, C5H9NO2**

Harmonic vibrations (cm^-1): 51, 83, 107, 164, 166, 249, 261, 309, 394, 441, 572, 583, 723, 752, 898, 902, 968, 1023, 1042, 1126, 1127, 1134, 1210, 1255, 1292, 1320, 1390, 1396, 1428, 1466, 1467, 1495, 1502, 1509, 1705, 1758, 3026, 3026, 3057, 3057, 3059, 3061, 3136, 3139, 3745
Zero-point energy: 88.0 kcal/mol
Entropy at 298.15 K (vibrations below 60 cm^-1 counted as 60): 395.4 J/(mol K)
Rotational constants (GHz): 5.737, 0.905, 0.823

17
CC/C=N/C(=O)CO C5H9NO2
O -1.78 -1.09 -1.38
C -1.43 -0.13 -0.73
C 1.96 -0.16 1.78
H -3.34 0.16 -1.91
C 2.06 -0.66 0.35
H 2.38 -1.71 0.31
H 0.80 -0.92 -1.46
H -2.58 1.26 0.35
C 0.79 -0.57 -0.42
H 1.22 -0.73 2.33
H -1.61 1.98 -0.92
N -0.29 -0.11 0.09
H 1.66 0.88 1.80
O -3.33 1.06 -1.56
H 2.92 -0.27 2.28
H 2.82 -0.11 -0.21
C -2.25 1.13 -0.68